Computed bond lengths and angles (isolated molecules, atoms numbered as in the SMILES, hydrogens last)

C[P@](CC(=O)[C@H]1CO[C@@H]2CSCN[C@H]2C1)[C@@H]1CCCC[C@@H](Cl)CC1

| bond | length (Å) |
| --- | --- |
| C1-P2 | 1.840 |
| P2-C3 | 1.867 |
| C3-C4 | 1.508 |
| C4=O5 | 1.212 |
| C4-C6 | 1.516 |
| C6-C7 | 1.532 |
| C7-O8 | 1.413 |
| O8-C9 | 1.423 |
| C9-C10 | 1.514 |
| C10-S11 | 1.806 |
| S11-C12 | 1.827 |
| C12-N13 | 1.440 |
| N13-C14 | 1.457 |
| C14-C15 | 1.518 |
| P2-C16 | 1.862 |
| C16-C17 | 1.537 |
| C17-C18 | 1.527 |
| C18-C19 | 1.536 |
| C19-C20 | 1.526 |
| C20-C21 | 1.525 |
| C21-Cl22 | 1.808 |
| C21-C23 | 1.527 |
| C23-C24 | 1.543 |
| C15-C6 | 1.521 |
| C24-C16 | 1.541 |
| C14-C9 | 1.532 |
| C1-H25 | 1.088 |
| C1-H26 | 1.092 |
| C1-H27 | 1.090 |
| C3-H28 | 1.093 |
| C3-H29 | 1.091 |
| C6-H30 | 1.093 |
| C7-H31 | 1.089 |
| C7-H32 | 1.097 |
| C9-H33 | 1.100 |
| C10-H34 | 1.088 |
| C10-H35 | 1.091 |
| C12-H36 | 1.090 |
| C12-H37 | 1.087 |
| N13-H38 | 1.014 |
| C14-H39 | 1.097 |
| C15-H40 | 1.093 |
| C15-H41 | 1.090 |
| C16-H42 | 1.096 |
| C17-H43 | 1.095 |
| C17-H44 | 1.092 |
| C18-H45 | 1.091 |
| C18-H46 | 1.090 |
| C19-H47 | 1.091 |
| C19-H48 | 1.090 |
| C20-H49 | 1.091 |
| C20-H50 | 1.091 |
| C21-H51 | 1.088 |
| C23-H52 | 1.089 |
| C23-H53 | 1.094 |
| C24-H54 | 1.094 |
| C24-H55 | 1.093 |

| angle | value (degrees) |
| --- | --- |
| C1-P2-C3 | 95.5 |
| C1-P2-C16 | 100.8 |
| C3-P2-C16 | 101.5 |
| P2-C3-C4 | 114.1 |
| C3-C4-O5 | 121.6 |
| C3-C4-C6 | 116.8 |
| O5-C4-C6 | 121.6 |
| C4-C6-C7 | 109.8 |
| C4-C6-C15 | 112.9 |
| C7-C6-C15 | 108.9 |
| C6-C7-O8 | 110.8 |
| C7-O8-C9 | 111.9 |
| O8-C9-C10 | 106.7 |
| O8-C9-C14 | 110.3 |

C[P@](CC(=O)[C@H]1CO[C@@H]2CSCN[C@@H]2C1)[C@@H]1CCCC[C@H](Cl)CC1

| bond | length (Å) |
| --- | --- |
| C1-P2 | 1.836 |
| P2-C3 | 1.862 |
| C3-C4 | 1.504 |
| C4=O5 | 1.215 |
| C4-C6 | 1.514 |
| C6-C7 | 1.528 |
| C7-O8 | 1.412 |
| O8-C9 | 1.411 |
| C9-C10 | 1.517 |
| C10-S11 | 1.804 |
| S11-C12 | 1.802 |
| C12-N13 | 1.448 |
| N13-C14 | 1.456 |
| C14-C15 | 1.522 |
| P2-C16 | 1.857 |
| C16-C17 | 1.536 |
| C17-C18 | 1.537 |
| C18-C19 | 1.530 |
| C19-C20 | 1.537 |
| C20-C21 | 1.521 |
| C21-Cl22 | 1.809 |
| C21-C23 | 1.530 |
| C23-C24 | 1.532 |
| C15-C6 | 1.529 |
| C24-C16 | 1.540 |
| C14-C9 | 1.534 |
| C1-H25 | 1.091 |
| C1-H26 | 1.089 |
| C1-H27 | 1.090 |
| C3-H28 | 1.091 |
| C3-H29 | 1.091 |
| C6-H30 | 1.090 |
| C7-H31 | 1.097 |
| C7-H32 | 1.089 |
| C9-H33 | 1.102 |
| C10-H34 | 1.092 |
| C10-H35 | 1.088 |
| C12-H36 | 1.099 |
| C12-H37 | 1.088 |
| N13-H38 | 1.013 |
| C14-H39 | 1.103 |
| C15-H40 | 1.092 |
| C15-H41 | 1.093 |
| C16-H42 | 1.096 |
| C17-H43 | 1.089 |
| C17-H44 | 1.092 |
| C18-H45 | 1.093 |
| C18-H46 | 1.093 |
| C19-H47 | 1.092 |
| C19-H48 | 1.088 |
| C20-H49 | 1.092 |
| C20-H50 | 1.091 |
| C21-H51 | 1.084 |
| C23-H52 | 1.092 |
| C23-H53 | 1.091 |
| C24-H54 | 1.091 |
| C24-H55 | 1.092 |

| angle | value (degrees) |
| --- | --- |
| C1-P2-C3 | 98.0 |
| C1-P2-C16 | 100.7 |
| C3-P2-C16 | 99.2 |
| P2-C3-C4 | 108.3 |
| C3-C4-O5 | 121.7 |
| C3-C4-C6 | 117.1 |
| O5-C4-C6 | 121.1 |
| C4-C6-C7 | 109.9 |
| C4-C6-C15 | 110.5 |
| C7-C6-C15 | 108.6 |
| C6-C7-O8 | 111.1 |
| C7-O8-C9 | 112.3 |
| O8-C9-C10 | 108.0 |
| O8-C9-C14 | 112.6 |

C[P@](CC(=O)Nc1ccccc1[N+](=O)[O-])c1cnsc1

| bond | length (Å) |
| --- | --- |
| C1-P2 | 1.833 |
| P2-C3 | 1.870 |
| C3-C4 | 1.503 |
| C4=O5 | 1.217 |
| C4-N6 | 1.377 |
| N6-C7 | 1.392 |
| C7:C8 | 1.401 |
| C8:C9 | 1.385 |
| C9:C10 | 1.392 |
| C10:C11 | 1.381 |
| C11:C12 | 1.391 |
| C12-N13 | 1.463 |
| N13=O14 | 1.235 |
| N13-O15 | 1.217 |
| P2-C16 | 1.818 |
| C16:C17 | 1.426 |
| C17:N18 | 1.318 |
| N18:S19 | 1.647 |
| S19:C20 | 1.694 |
| C12:C7 | 1.409 |
| C20:C16 | 1.377 |
| C1-H21 | 1.089 |
| C1-H22 | 1.088 |
| C1-H23 | 1.089 |
| C3-H24 | 1.090 |
| C3-H25 | 1.089 |
| N6-H26 | 1.009 |
| C8-H27 | 1.076 |
| C9-H28 | 1.081 |
| C10-H29 | 1.079 |
| C11-H30 | 1.078 |
| C17-H31 | 1.082 |
| C20-H32 | 1.079 |

| angle | value (degrees) |
| --- | --- |
| C1-P2-C3 | 100.7 |
| C1-P2-C16 | 100.9 |
| C3-P2-C16 | 101.0 |
| P2-C3-C4 | 114.2 |
| C3-C4-O5 | 122.4 |
| C3-C4-N6 | 113.3 |
| O5-C4-N6 | 124.2 |
| C4-N6-C7 | 126.7 |
| N6-C7-C8 | 121.3 |
| N6-C7-C12 | 121.6 |
| C8-C7-C12 | 117.1 |
| C7-C8-C9 | 120.9 |
| C8-C9-C10 | 121.1 |
| C9-C10-C11 | 119.1 |

C[P@](CC(=O)O)[C@@H](CCC(=O)O)c1nnn[nH]1

| bond | length (Å) |
| --- | --- |
| C1-P2 | 1.833 |
| P2-C3 | 1.867 |
| C3-C4 | 1.489 |
| C4=O5 | 1.212 |
| C4-O6 | 1.342 |
| P2-C7 | 1.885 |
| C7-C8 | 1.535 |
| C8-C9 | 1.520 |
| C9-C10 | 1.503 |
| C10=O11 | 1.206 |
| C10-O12 | 1.346 |
| C7-C13 | 1.484 |
| C13:N14 | 1.318 |
| N14:N15 | 1.361 |
| N15:N16 | 1.289 |
| N16:N17 | 1.344 |
| N17:C13 | 1.341 |
| C1-H18 | 1.090 |
| C1-H19 | 1.090 |
| C1-H20 | 1.089 |
| C3-H21 | 1.088 |
| C3-H22 | 1.089 |
| O6-H23 | 0.967 |
| C7-H24 | 1.090 |
| C8-H25 | 1.089 |
| C8-H26 | 1.090 |
| C9-H27 | 1.091 |
| C9-H28 | 1.091 |
| O12-H29 | 0.966 |
| N17-H30 | 1.010 |

| angle | value (degrees) |
| --- | --- |
| C1-P2-C3 | 101.5 |
| C1-P2-C7 | 103.2 |
| C3-P2-C7 | 100.8 |
| P2-C3-C4 | 114.4 |
| C3-C4-O5 | 125.5 |
| C3-C4-O6 | 112.5 |
| O5-C4-O6 | 122.0 |
| P2-C7-C8 | 108.2 |
| P2-C7-C13 | 113.8 |
| C8-C7-C13 | 110.9 |
| C7-C8-C9 | 113.3 |
| C8-C9-C10 | 112.8 |
| C9-C10-O11 | 125.9 |
| C9-C10-O12 | 111.7 |

C[P@](CC(=O)O)[C@H]1C[C@H]2[C@@H]1C[C@H](N)N[C@H]2Br

| bond | length (Å) |
| --- | --- |
| C1-P2 | 1.837 |
| P2-C3 | 1.867 |
| C3-C4 | 1.493 |
| C4=O5 | 1.207 |
| C4-O6 | 1.346 |
| P2-C7 | 1.834 |
| C7-C8 | 1.551 |
| C8-C9 | 1.545 |
| C9-C10 | 1.560 |
| C10-C11 | 1.516 |
| C11-C12 | 1.531 |
| C12-N13 | 1.466 |
| C12-N14 | 1.468 |
| N14-C15 | 1.445 |
| C15-Br16 | 1.953 |
| C10-C7 | 1.553 |
| C15-C9 | 1.512 |
| C1-H17 | 1.089 |
| C1-H18 | 1.090 |
| C1-H19 | 1.089 |
| C3-H20 | 1.089 |
| C3-H21 | 1.089 |
| O6-H22 | 0.965 |
| C7-H23 | 1.090 |
| C8-H24 | 1.090 |
| C8-H25 | 1.087 |
| C9-H26 | 1.089 |
| C10-H27 | 1.090 |
| C11-H28 | 1.090 |
| C11-H29 | 1.094 |
| C12-H30 | 1.092 |
| N13-H31 | 1.013 |
| N13-H32 | 1.013 |
| N14-H33 | 1.012 |
| C15-H34 | 1.093 |

| angle | value (degrees) |
| --- | --- |
| C1-P2-C3 | 96.9 |
| C1-P2-C7 | 102.6 |
| C3-P2-C7 | 99.1 |
| P2-C3-C4 | 110.7 |
| C3-C4-O5 | 125.3 |
| C3-C4-O6 | 112.3 |
| O5-C4-O6 | 122.4 |
| P2-C7-C8 | 116.7 |
| P2-C7-C10 | 122.6 |
| C8-C7-C10 | 89.6 |
| C7-C8-C9 | 89.8 |
| C8-C9-C10 | 89.6 |
| C8-C9-C15 | 115.1 |
| C10-C9-C15 | 109.3 |

C[P@](CC(=O)O)[C@H]1C[C@H]2[C@@H]1C[C@H](N)N[C@@H]2Br

| bond | length (Å) |
| --- | --- |
| C1-P2 | 1.838 |
| P2-C3 | 1.867 |
| C3-C4 | 1.491 |
| C4=O5 | 1.206 |
| C4-O6 | 1.352 |
| P2-C7 | 1.829 |
| C7-C8 | 1.549 |
| C8-C9 | 1.553 |
| C9-C10 | 1.551 |
| C10-C11 | 1.517 |
| C11-C12 | 1.532 |
| C12-N13 | 1.455 |
| C12-N14 | 1.462 |
| N14-C15 | 1.380 |
| C15-Br16 | 2.114 |
| C10-C7 | 1.556 |
| C15-C9 | 1.506 |
| C1-H17 | 1.091 |
| C1-H18 | 1.089 |
| C1-H19 | 1.090 |
| C3-H20 | 1.089 |
| C3-H21 | 1.087 |
| O6-H22 | 0.966 |
| C7-H23 | 1.090 |
| C8-H24 | 1.088 |
| C8-H25 | 1.090 |
| C9-H26 | 1.085 |
| C10-H27 | 1.092 |
| C11-H28 | 1.091 |
| C11-H29 | 1.092 |
| C12-H30 | 1.092 |
| N13-H31 | 1.011 |
| N13-H32 | 1.014 |
| N14-H33 | 1.009 |
| C15-H34 | 1.083 |

| angle | value (degrees) |
| --- | --- |
| C1-P2-C3 | 101.5 |
| C1-P2-C7 | 99.3 |
| C3-P2-C7 | 100.1 |
| P2-C3-C4 | 113.2 |
| C3-C4-O5 | 125.9 |
| C3-C4-O6 | 112.0 |
| O5-C4-O6 | 122.1 |
| P2-C7-C8 | 116.1 |
| P2-C7-C10 | 114.2 |
| C8-C7-C10 | 89.6 |
| C7-C8-C9 | 89.9 |
| C8-C9-C10 | 89.6 |
| C8-C9-C15 | 112.4 |
| C10-C9-C15 | 112.2 |